Calculated positions (nm), a relaxed molecule. Atoms in the order of the SMILES, hydrogens last

**O=C(O)/C=C/[C@@H](O)CC(=O)O**

Angles: O1–C2–O3 122°, O1–C2–C4 124°, O3–C2–C4 114°, C2–C4–C5 123°, C4–C5–C6 124°, C5–C6–O7 110°, C5–C6–C8 110°, O7–C6–C8 111°, C6–C8–C9 112°, C8–C9–O10 125°, C8–C9–O11 112°, O10–C9–O11 123°

{"atoms": ["O", "C", "O", "C", "C", "C", "O", "C", "C", "O", "O", "H", "H", "H", "H", "H", "H", "H", "H"],
 "positions": [[-0.1648, -0.4025, -0.0287], [-0.1022, -0.316, 0.0275], [-0.0702, -0.3241, 0.1587], [-0.054, -0.1932, -0.0379], [0.015, -0.0991, 0.0266], [0.0639, 0.0266, -0.0372], [0.0281, 0.0273, -0.1733], [0.0059, 0.1477, 0.0359], [0.0574, 0.2768, -0.021], [0.1218, 0.2875, -0.1226], [0.0225, 0.3825, 0.0537], [-0.1069, -0.408, 0.1891], [-0.0779, -0.1838, -0.1427], [0.0376, -0.1117, 0.1317], [0.1731, 0.0297, -0.0269], [0.0674, 0.1068, -0.2108], [-0.1028, 0.1476, 0.0266], [0.0293, 0.145, 0.1424], [0.0571, 0.4609, 0.009]]}